# Geometry (computed, isolated molecules, Å, at the energy minimum)

37
C14H18N3OP
H 1.818 -0.185 3.998
C 2.405 -0.111 3.083
C 3.296 1.380 0.891
N 0.822 -2.076 -3.070
H 0.200 -0.108 -1.042
N -0.776 -2.804 -4.459
C -1.886 -0.013 -1.592
C -0.339 1.718 3.021
C -1.083 0.417 2.721
C -0.329 -1.420 -2.687
C -2.303 1.008 -0.606
H 1.731 -1.986 -2.658
C -0.955 0.322 1.212
N -1.928 1.214 0.597
H 0.117 1.720 4.010
H 3.248 2.298 0.306
H 0.644 2.765 1.381
C -1.315 -1.889 -3.570
H 1.985 -0.775 2.327
C -0.579 -0.485 -1.689
H -1.035 -0.697 0.827
P 2.447 1.630 2.499
H 4.345 1.151 1.072
H 1.214 -3.506 -4.607
H -2.123 0.437 3.038
H -3.077 1.682 -0.973
H 3.422 -0.425 3.315
H -3.386 -1.738 -4.153
C -2.880 -0.460 -2.494
C 0.483 -2.880 -4.123
H -1.020 2.563 2.959
C 0.708 1.801 1.892
C -2.619 -1.399 -3.473
H 2.839 0.570 0.323
O 0.368 0.767 0.947
H -0.583 -0.438 3.176
H -3.876 -0.048 -2.402

Structure: CP(C)[C@@H]1CC[C@@H](/N=C\c2ccc3nc[nH]c3c2)O1

37
C14H18N3OP
C -4.476 -1.116 0.168
H -1.359 -2.090 -0.649
C 1.768 2.468 0.666
C 3.617 -1.594 -1.785
H 1.551 0.533 1.606
C -1.953 -0.058 -0.301
C -2.978 0.824 0.026
C -2.190 -1.445 -0.394
H 3.144 1.256 1.879
N -5.808 -1.387 0.444
C 4.146 -1.653 0.968
H 4.583 -1.087 -1.811
N -5.447 0.819 0.584
P 2.753 -1.331 -0.187
H 0.131 -0.313 -0.899
C 2.339 1.141 1.157
H 2.574 3.172 0.456
H -7.368 -0.046 0.933
C -0.591 0.430 -0.558
H 1.068 2.850 -1.378
C -3.440 -1.990 -0.160
H -5.649 1.790 0.726
H 5.026 -1.056 0.722
N -0.265 1.648 -0.390
C -6.335 -0.217 0.681
H -3.618 -3.054 -0.227
C 2.818 0.517 -0.149
C -4.227 0.267 0.252
H 1.058 2.926 1.349
H 4.413 -2.708 0.915
H 3.768 -2.660 -1.949
C 1.103 2.047 -0.641
H 2.992 -1.208 -2.589
H 3.838 0.851 -0.379
H -2.775 1.884 0.092
O 1.947 1.028 -1.171
H 3.841 -1.438 1.991

Structure: CP(C)[C@@H]1CC[C@H](/N=C/c2ccc3nc[nH]c3c2)O1

37
C14H18N3OP
H -0.484 -2.007 2.293
H -1.335 3.174 -0.475
C 1.424 -3.456 -1.811
C -2.989 1.086 0.438
H 0.829 1.214 2.096
C -2.453 2.317 1.160
O -0.707 1.266 -0.039
H -1.766 -0.369 -0.657
H 1.070 -5.250 -0.667
C 0.095 -2.077 0.214
C 0.291 -3.477 0.278
H -0.188 1.995 3.318
C -1.716 0.289 0.213
N -1.398 -0.457 1.421
N 2.114 -3.894 -2.929
H -3.424 1.362 -0.523
H 1.492 2.495 3.140
H 0.505 -0.267 -0.896
H -3.115 3.178 1.113
C -1.145 2.564 0.415
C 0.936 -4.180 -0.722
C 2.348 -2.806 -3.612
H 1.930 -0.738 -3.385
P 0.138 3.461 1.398
H 2.869 -2.769 -4.554
H 2.448 3.682 0.700
C -0.623 -1.470 1.355
H -0.090 -4.007 1.141
N 1.864 -1.671 -3.023
C 0.611 2.156 2.596
H -2.264 2.074 2.205
H 1.700 2.263 -0.066
C 1.544 3.302 0.226
H 1.353 3.902 -0.663
C 0.597 -1.343 -0.859
H -3.716 0.519 1.014
C 1.254 -2.062 -1.851

Structure: CP(C)[C@@H]1CC[C@H](/N=C\c2ccc3nc[nH]c3c2)O1

50
C14H27N4O3PS
H 2.177 0.419 4.141
H -1.237 2.163 0.150
C -1.798 1.032 -3.104
N -0.358 -0.130 1.039
S -0.178 -1.073 -1.443
H -1.203 -0.642 1.236
H -2.006 2.846 -1.963
H 3.171 -3.465 4.908
C -0.232 0.370 -0.304
N 0.000 1.149 -4.865
H 3.875 -1.002 5.243
H -1.111 -0.524 -4.421
H 1.005 -3.521 3.824
C 1.865 -0.455 4.713
H -2.350 0.220 -2.618
H 1.030 -0.976 -3.472
C 2.502 -2.135 6.449
H -2.566 0.399 -6.030
H 3.060 -0.041 6.464
H -0.376 -1.262 3.225
H 1.880 -4.132 5.913
N 0.540 -1.316 2.808
C 2.231 -3.224 5.426
N 1.198 -2.783 4.490
C 0.426 -0.252 -2.926
H -1.775 3.837 -4.369
C 1.608 -1.602 3.745
C 0.789 -0.548 1.701
H -1.606 2.811 -5.808
H -3.078 3.753 -5.547
H -0.344 2.393 -2.228
H 0.747 0.842 -0.373
C -2.301 3.170 -5.052
O -0.112 0.828 -6.040
H 1.081 0.563 -2.621
C -3.447 0.611 -5.425
H 2.510 -1.769 3.145
H 1.593 -1.961 7.029
H -2.309 0.892 -0.422
H 3.279 -2.466 7.139
O 1.905 -0.246 1.326
P -3.149 1.846 -4.099
O 0.626 2.121 -4.467
H -3.817 -0.314 -4.981
H -4.231 0.998 -6.076
H 0.922 -0.221 5.215
C -0.681 0.284 -3.835
C -1.329 1.989 -1.991
C 2.915 -0.848 5.745
C -1.339 1.369 -0.594

Structure: CP(C)[C@@H]1CC[C@@H](NC(=O)N[C@H]2CCCCN2)SC[C@@H]1[N+](=O)[O-]